# Acidities (calculated, gas phase, 298.15 K, ±0.5 kcal/mol)

## CC(=O)OCC(CC=O)B(O)O

ion formed: atom; deprotonation enthalpy (kcal/mol)
CC(=O)OCC([CH-]C=O)B(O)O: C; 342.3
CC(=O)OCC(CC=O)B([O-])O: O; 345.0
[CH2-]C(=O)OCC(CC=O)B(O)O: C; 353.8

## OCN1CCOC(F)C1

[O-]CN1CCOC(F)C1: O; 363.7